## Electron affinities of radicals, computed (isolated molecules, 298.15 K, from a machine-learned potential, ±0.02 eV)

| radical | anion | electron affinity (eV) |
| --- | --- | --- |
| C=CC[C](C#N)CCC(=O)O | C=CC[C-](C#N)CCC(=O)O | 1.608 |
| C=CCC(C#N)C[CH]C(=O)O | C=CCC(C#N)C[CH-]C(=O)O | 2.285 |
| C=CCC(C#N)CCC([O])=O | C=CCC(C#N)CCC(=O)[O-] | 3.840 |
| C=CC[C](C#N)c1ccc(OC)cc1 | C=CC[C-](C#N)c1ccc(OC)cc1 | 1.757 |
| C=CCC[C](C#N)C#N | C=CCC[C-](C#N)C#N | 2.687 |
| C=CCC[C](C#N)C(C)(C)C | C=CCC[C-](C#N)C(C)(C)C | 1.417 |
| C=CCC[C](C#N)C1CC1 | C=CCC[C-](C#N)C1CC1 | 1.354 |
| C=CCC[C](C#N)P(C)C | C=CCC[C-](C#N)P(C)C | 1.937 |
| C=CCC[C](C)C#N | C=CCC[C-](C)C#N | 1.256 |
| CC#C[C](C#N)CC | CC#C[C-](C#N)CC | 1.651 |